## Conformers of N#C[C@@H]1CCC[C@@H]1NS(=O)(=O)[C@@H]1CCSCO1 (computed, gas phase, atoms numbered as in the SMILES, hydrogens last, ±0.004 eV)

{"conformer": "1", "shape": "C6-C7-N8-S9 173°; C7-N8-S9-O10 -21°; N8-S9-C12-C13 175°; S9 on C12 equatorial", "energy_above_the_lowest_ev": 0.000}
{"conformer": "2", "shape": "C6-C7-N8-S9 157°; C7-N8-S9-O10 -35°; N8-S9-C12-C13 167°; S9 on C12 equatorial", "energy_above_the_lowest_ev": 0.012}
{"conformer": "3", "shape": "C6-C7-N8-S9 160°; C7-N8-S9-O10 17°; N8-S9-C12-C13 -176°", "energy_above_the_lowest_ev": 0.094}
{"conformer": "4", "shape": "C6-C7-N8-S9 148°; C7-N8-S9-O10 178°; N8-S9-C12-C13 168°", "energy_above_the_lowest_ev": 0.097}
{"conformer": "5", "shape": "C6-C7-N8-S9 163°; C7-N8-S9-O10 147°; N8-S9-C12-C13 -69°; S9 on C12 equatorial", "energy_above_the_lowest_ev": 0.142}